Computed geometry (gas phase, Å, at the energy minimum)

18
C6H5F3N2O2
C 3.140 0.728 0.071
H -0.802 2.552 1.756
N 0.644 1.402 0.837
C -1.963 -2.195 -1.171
O 2.070 -0.043 -0.272
N -0.100 -0.539 -0.330
O -2.333 -1.051 -0.394
H -1.288 -2.835 -0.609
C 0.809 0.322 0.117
C -1.346 -0.254 0.003
F 3.067 1.953 -0.426
H -2.896 -2.706 -1.377
C -1.686 0.870 0.770
C -0.639 1.665 1.160
F 4.200 0.131 -0.450
F 3.314 0.810 1.381
H -2.711 1.079 1.027
H -1.478 -1.888 -2.094
SMILES: COc1ccnc(OC(F)(F)F)n1

19
C6H8N2O2S
C 2.473 1.974 0.451
H -2.694 0.911 -0.975
C -2.846 -0.120 -1.282
N -0.338 -0.094 -0.523
H -3.900 -0.332 -1.420
C -1.135 -0.958 0.088
S 2.050 1.013 -1.012
H 1.104 -2.375 2.152
C 0.665 -1.737 1.397
H -1.337 -2.526 1.566
N 1.498 -0.870 0.792
H 2.896 1.309 1.198
H 1.569 2.463 0.810
C 0.927 -0.107 -0.122
O -2.419 -1.019 -0.248
O 1.244 1.881 -1.889
H 3.202 2.714 0.130
H -2.289 -0.301 -2.197
C -0.672 -1.827 1.085
SMILES: COc1ccnc([S@](C)=O)n1

14
C5H6N2O
C 0.030 0.038 -1.918
H -1.584 -1.880 1.027
H -0.159 -0.538 -2.813
C 0.033 0.104 0.337
H 0.668 1.980 1.209
C 0.679 1.965 -0.950
N -0.197 -0.597 -0.759
H -0.734 -2.060 2.588
C 0.486 1.428 0.301
H 0.091 -2.452 1.053
O -0.167 -0.448 1.536
N 0.455 1.279 -2.086
H 1.027 2.983 -1.066
C -0.629 -1.801 1.541
SMILES: COc1ccncn1

27
C12H12N2O
H -1.476 1.941 0.950
C -0.678 -2.825 0.098
H 2.826 4.429 -1.273
C 2.261 4.395 -0.344
C -2.098 -0.603 0.337
C 0.211 3.103 0.351
H -0.219 4.026 0.717
H 2.974 4.478 0.478
N -1.980 -2.989 0.303
C 2.005 1.912 -0.692
C -0.714 -0.558 0.128
H -1.298 -5.278 -0.741
N -0.005 -1.679 0.004
H 1.717 -0.207 -0.915
C -0.505 1.919 0.475
H -1.057 -5.283 1.012
H 0.228 -5.905 -0.060
C 0.030 0.715 0.017
H 1.607 5.264 -0.306
C -0.561 -5.170 0.051
O 0.094 -3.907 -0.036
C 1.475 3.120 -0.235
C -2.676 -1.852 0.417
H -2.698 0.289 0.410
H -3.742 -1.963 0.573
H 2.983 1.902 -1.155
C 1.300 0.725 -0.565
SMILES: COc1nccc(-c2ccc(C)cc2)n1

14
C5H5BrN2O
H 0.336 0.292 3.262
H -0.539 1.094 -2.464
C -0.290 -0.488 -0.343
O -0.529 -0.801 -1.611
H -0.858 -1.805 2.540
N 0.351 0.652 -0.078
H -0.357 -0.313 -3.548
C -0.503 -1.087 1.812
C -0.069 0.123 -2.598
H 1.010 0.240 -2.541
C 0.560 0.903 1.201
C 0.155 0.066 2.225
N -0.736 -1.383 0.538
Br 1.468 2.506 1.607
SMILES: COc1nccc(Br)n1

17
C6H6N2O3
O -0.510 1.776 -0.988
N 1.300 0.585 -0.230
H 1.014 3.140 -0.621
H -0.161 3.521 -1.911
C -1.539 -2.231 1.102
C 0.436 2.743 -1.451
H 1.188 -2.387 1.366
C -0.015 0.705 -0.379
H 2.793 -0.613 0.513
O -2.784 -1.858 0.816
H -2.721 -1.001 0.359
H 1.113 2.298 -2.176
C 0.859 -1.493 0.863
O -1.264 -3.250 1.671
C 1.722 -0.519 0.393
N -0.943 -0.165 0.029
C -0.488 -1.251 0.644
SMILES: COc1nccc(C(=O)O)n1